Electron affinities of radicals (computed, gas phase, 298.15 K, from a machine-learned potential, ±2 kJ/mol)

radical: anion; electron affinity (kJ/mol)
CS[CH]C(=O)P(C)C: CS[CH-]C(=O)P(C)C; 208.0
CS[CH]C(=O)OC(C)=O: CS[CH-]C(=O)OC(C)=O; 230.5
[CH2]C(=O)OC(=O)CSC: [CH2-]C(=O)OC(=O)CSC; 254.2